## Enthalpies of isomers (calculated, gas phase, 298.15 K)

### C7H12N2 (±0.008 eV)

{"isomer": "C#CCCN(C)/C=C/N", "relative_enthalpy_ev": 0.118}
{"isomer": "C#CCCN(C)/C=C\\N", "relative_enthalpy_ev": 0.000}

### C6H8O4S (±0.009 eV)

{"isomer": "CS(=O)(=O)/C=C/C(=O)CC=O", "relative_enthalpy_ev": 0.000}
{"isomer": "CS(=O)(=O)/C=C\\C(=O)CC=O", "relative_enthalpy_ev": 0.048}

### C9H11NO2S (±0.02 eV)

{"isomer": "CC(=O)OCNc1cccc(S)c1", "relative_enthalpy_ev": 0.049}
{"isomer": "NCc1cccc(C(=O)OCS)c1", "relative_enthalpy_ev": 0.239}
{"isomer": "C[S@](=O)/C=C/OCc1ccncc1", "relative_enthalpy_ev": 2.400}
{"isomer": "CSC/C(=N\\O)Oc1ccccc1", "relative_enthalpy_ev": 2.392}
{"isomer": "CSN[C@H](C(=O)O)c1ccccc1", "relative_enthalpy_ev": 0.395}
{"isomer": "CSc1cccc(NCC(=O)O)c1", "relative_enthalpy_ev": 0.010}
{"isomer": "O=C(O)CCSCc1ccncc1", "relative_enthalpy_ev": 0.000}
{"isomer": "CS[C@H](O)NC(=O)c1ccccc1", "relative_enthalpy_ev": 0.046}
{"isomer": "CS(=O)(=O)c1ccc(C2CC2)nc1", "relative_enthalpy_ev": 1.611}
{"isomer": "CC(=O)[C@H]1NC[C@@H](O)c2sccc21", "relative_enthalpy_ev": 0.767}
{"isomer": "Nc1ccc(CC(=O)SCO)cc1", "relative_enthalpy_ev": 0.253}
{"isomer": "CSc1cccc(C(=O)NCO)c1", "relative_enthalpy_ev": 0.005}

### C6H10O4 (±0.009 eV)

{"isomer": "COC(=O)/C=C/[C@H](O)CO", "relative_enthalpy_ev": 0.022}
{"isomer": "COC(=O)/C=C\\[C@H](O)CO", "relative_enthalpy_ev": 0.000}

### C9H8F3N (±0.01 eV)

{"isomer": "FC(F)(F)[N@]1C[C@H]1c1ccccc1", "relative_enthalpy_ev": 0.000}
{"isomer": "FC(F)(F)[N@]1C[C@@H]1c1ccccc1", "relative_enthalpy_ev": 0.183}

### C5H7F3S (±0.008 eV)

{"isomer": "FC(F)(F)[C@H]1CC[C@@H]1S", "relative_enthalpy_ev": 0.000}
{"isomer": "FC(F)(F)[C@H]1CC[C@H]1S", "relative_enthalpy_ev": 0.084}

### C9H9NO2 (±0.01 eV)

{"isomer": "O=C/C=C/[C@H](O)c1ccncc1", "relative_enthalpy_ev": 0.000}
{"isomer": "O=C/C=C\\[C@H](O)c1ccncc1", "relative_enthalpy_ev": 0.057}

### C15H16O (±0.011 eV)

{"isomer": "C=C/C=C(\\C(=C)C)C(=O)c1ccc(C)cc1", "relative_enthalpy_ev": 0.066}
{"isomer": "C=C/C=C(/C(=C)C)C(=O)c1ccc(C)cc1", "relative_enthalpy_ev": 0.000}